# Computed conformers (gas phase, atoms numbered as in the SMILES, hydrogens last, ±0.1 kcal/mol)

## CC(C)(CC#Cc1ccccc1)/C(=N\O)c1nc(Br)co1

conformer: shape | relative energy (kcal/mol)
1: C1-C2-C4-C5 -177°; C1-C2-C13-N14 -63°; C13-N14-O15-H35 179°; C2-C13-C16-N17 -56° | 0.00
2: C1-C2-C4-C5 -178°; C1-C2-C13-N14 -69°; C13-N14-O15-H35 179°; C2-C13-C16-N17 -47° | 0.71
3: C1-C2-C4-C5 -62°; C1-C2-C13-N14 -62°; C13-N14-O15-H35 180°; C2-C13-C16-N17 -125° | 0.92
4: C1-C2-C4-C5 -69°; C1-C2-C13-N14 179°; C13-N14-O15-H35 -180°; C2-C13-C16-N17 -52° | 1.23
5: C1-C2-C4-C5 -69°; C1-C2-C13-N14 179°; C13-N14-O15-H35 -179°; C2-C13-C16-N17 -56° | 1.29

## O=C(CC(=O)C1CCC1)c1ccc([N+](=O)[O-])cc1

1: O1-C2-C3-C4 -104°; C2-C3-C4-O5 -123°; C3-C4-C6-C7 169°; O1-C2-C10-C11 175°; C12-C13-N14-O15 -1° | 0.00
2: O1-C2-C3-C4 -95°; C2-C3-C4-O5 -105°; C3-C4-C6-C7 -179°; O1-C2-C10-C11 168°; C12-C13-N14-O15 -179° | 0.20
3: O1-C2-C3-C4 -94°; C2-C3-C4-O5 -103°; C3-C4-C6-C7 -175°; O1-C2-C10-C11 167°; C12-C13-N14-O15 -2° | 0.20
4: O1-C2-C3-C4 -100°; C2-C3-C4-O5 -119°; C3-C4-C6-C7 168°; O1-C2-C10-C11 171°; C12-C13-N14-O15 178° | 0.58

## CO[C@H]1[C@H](Cc2cnno2)C[C@H]1O

1: C1-O2-C3-C4 173°; C3-C4-C5-C6 69°; C4-C5-C6-C7 -4°; C11-C12-O13-H25 110°; hydrogen bond O13-H···O2 2.08 Å | 0.00
2: C1-O2-C3-C4 173°; C3-C4-C5-C6 -54°; C4-C5-C6-C7 -97°; C11-C12-O13-H25 113°; hydrogen bond O13-H···O2 2.11 Å | 0.69
3: C1-O2-C3-C4 82°; C3-C4-C5-C6 71°; C4-C5-C6-C7 -116°; C11-C12-O13-H25 75°; hydrogen bond O13-H···O2 2.14 Å | 0.70
4: C1-O2-C3-C4 73°; C3-C4-C5-C6 70°; C4-C5-C6-C7 -115°; C11-C12-O13-H25 130°; hydrogen bond O13-H···O2 2.09 Å | 0.76
5: C1-O2-C3-C4 176°; C3-C4-C5-C6 -172°; C4-C5-C6-C7 -110°; C11-C12-O13-H25 109°; hydrogen bond O13-H···O2 2.11 Å | 1.02

## CO[C@H]1[C@H](Cc2cnno2)C[C@@H]1O

1: C1-O2-C3-C4 -179°; C3-C4-C5-C6 71°; C4-C5-C6-C7 -7°; C11-C12-O13-H25 78° | 0.00
2: C1-O2-C3-C4 -177°; C3-C4-C5-C6 71°; C4-C5-C6-C7 -8°; C11-C12-O13-H25 -48° | 0.16
3: C1-O2-C3-C4 -176°; C3-C4-C5-C6 71°; C4-C5-C6-C7 -8°; C11-C12-O13-H25 170° | 0.45
4: C1-O2-C3-C4 -179°; C3-C4-C5-C6 -173°; C4-C5-C6-C7 -110°; C11-C12-O13-H25 75° | 0.69
5: C1-O2-C3-C4 81°; C3-C4-C5-C6 -43°; C4-C5-C6-C7 -93°; C11-C12-O13-H25 178° | 1.16

## CO[C@H]1[C@@H](Cc2cnno2)C[C@H]1O

1: C1-O2-C3-C4 165°; C3-C4-C5-C6 -67°; C4-C5-C6-C7 108°; C11-C12-O13-H25 58° | 0.00
2: C1-O2-C3-C4 155°; C3-C4-C5-C6 -72°; C4-C5-C6-C7 -121°; C11-C12-O13-H25 65°; hydrogen bond O13-H···O2 2.24 Å | 0.30
3: C1-O2-C3-C4 82°; C3-C4-C5-C6 170°; C4-C5-C6-C7 -110°; C11-C12-O13-H25 142° | 1.02
4: C1-O2-C3-C4 169°; C3-C4-C5-C6 172°; C4-C5-C6-C7 108°; C11-C12-O13-H25 53° | 1.08
5: C1-O2-C3-C4 101°; C3-C4-C5-C6 171°; C4-C5-C6-C7 111°; C11-C12-O13-H25 73°; hydrogen bond O13-H···O2 2.15 Å | 1.50

## CO[C@H]1[C@@H](Cc2cnno2)C[C@@H]1O

1: C1-O2-C3-C4 88°; C3-C4-C5-C6 -77°; C4-C5-C6-C7 124°; C11-C12-O13-H25 176° | 0.00
2: C1-O2-C3-C4 -176°; C3-C4-C5-C6 58°; C4-C5-C6-C7 -99°; C11-C12-O13-H25 79° | 0.45
3: C1-O2-C3-C4 82°; C3-C4-C5-C6 171°; C4-C5-C6-C7 -110°; C11-C12-O13-H25 176° | 0.58
4: C1-O2-C3-C4 -179°; C3-C4-C5-C6 171°; C4-C5-C6-C7 -114°; C11-C12-O13-H25 75° | 0.77
5: C1-O2-C3-C4 -178°; C3-C4-C5-C6 -86°; C4-C5-C6-C7 89°; C11-C12-O13-H25 76° | 1.29